Calculated positions (Å), displacements from the relaxed shape (Å), forces (eV/Å, ±0.009) and work on the way back, half of force times distance (eV), distorted molecules. Atoms in the order of the SMILES, hydrogens last

COC(=O)C/C=C\P(C)C:

atom,x (Å),y (Å),z (Å),dx (Å),dy (Å),dz (Å),Fx (eV/Å),Fy (eV/Å),Fz (eV/Å),work (eV)
C1,-0.562,-1.133,3.797,-0.012,0.003,-0.044,1.055,1.227,1.878,0.046
O2,-0.764,0.020,3.003,-0.029,0.000,-0.013,0.809,0.024,-0.941,0.006
C3,0.177,0.146,2.005,0.013,0.001,-0.021,-1.890,1.405,1.103,0.023
O4,1.081,-0.592,1.843,0.012,0.038,-0.006,1.349,-1.404,-0.128,0.018
C5,-0.126,1.341,1.159,0.016,0.005,0.006,-0.656,-0.640,-0.043,0.007
C6,-1.150,0.914,0.153,0.005,-0.028,0.039,0.841,-0.166,-2.928,0.053
C7,-0.860,0.621,-1.174,-0.001,-0.016,-0.018,0.089,0.620,2.403,0.027
P8,0.824,0.691,-1.888,0.005,0.019,-0.025,-0.107,-0.572,0.676,0.014
C9,0.364,0.688,-3.641,0.004,0.013,0.001,-1.269,-0.852,0.141,0.008
C10,1.282,-1.115,-1.685,0.024,-0.012,-0.016,-0.939,0.466,0.461,0.018
H11,-0.566,-2.007,3.238,0.054,0.033,-0.005,-0.292,-1.566,-1.174,0.031
H12,-1.346,-1.110,4.539,-0.001,-0.012,-0.038,-0.138,-0.154,0.090,0.001
H13,0.432,-1.108,4.308,0.009,-0.005,-0.015,-0.754,0.190,-0.336,0.001
H14,-0.548,2.124,1.763,-0.014,-0.016,-0.011,0.027,0.378,0.310,0.005
H15,0.793,1.620,0.694,0.006,-0.026,0.015,0.524,0.400,-0.405,0.007
H16,-2.170,0.875,0.470,0.012,0.006,0.016,-0.452,-0.126,0.260,0.001
H17,-1.672,0.345,-1.825,0.002,0.003,-0.014,-0.281,-0.106,-0.142,-0.001
H18,-0.377,-0.116,-3.877,-0.012,-0.010,0.000,0.548,0.607,0.146,0.006
H19,-0.048,1.642,-3.919,0.010,-0.002,-0.007,-0.192,0.388,-0.112,0.001
H20,1.241,0.524,-4.211,-0.015,0.009,0.030,0.879,-0.175,-0.691,0.018
H21,1.403,-1.317,-0.614,-0.027,-0.009,0.000,0.257,0.132,-0.268,0.004
H22,2.191,-1.301,-2.231,0.011,-0.003,-0.014,0.317,-0.215,-0.116,-0.003
H23,0.462,-1.761,-2.025,-0.011,0.000,0.020,0.276,0.140,-0.183,0.003

Sum of the work: 0.293 eV. Energy above the relaxed shape: 0.298 eV

N#CCNC(=O)Nc1ccc(F)cc1:

atom,x (Å),y (Å),z (Å),dx (Å),dy (Å),dz (Å),Fx (eV/Å),Fy (eV/Å),Fz (eV/Å),work (eV)
N1,1.289,1.440,-4.089,0.029,-0.097,-0.058,-1.941,-2.994,1.649,-0.069
C2,0.602,0.576,-3.628,0.019,-0.099,0.035,2.196,4.987,-2.603,0.272
C3,-0.340,-0.374,-3.146,-0.097,0.063,0.012,1.417,-4.159,-4.565,0.227
N4,-0.505,-0.450,-1.832,-0.058,-0.067,-0.102,1.858,2.296,9.877,0.635
C5,-1.374,0.556,-1.181,0.064,0.096,0.089,-4.594,-2.111,-15.670,0.946
O6,-2.375,1.023,-1.978,-0.106,0.069,0.028,4.415,-1.400,3.433,0.234
N7,-1.342,0.715,-0.002,0.111,0.040,-0.090,-2.586,5.440,12.474,0.596
C8,-0.551,0.308,1.056,-0.065,0.060,0.028,4.130,-5.993,0.980,0.300
C9,0.278,1.201,1.830,0.051,0.010,0.063,-4.546,1.389,-3.644,0.224
C10,1.164,0.843,2.736,0.013,0.058,0.013,1.332,-1.598,0.585,0.034
C11,1.448,-0.514,2.897,0.086,0.056,-0.007,-2.673,2.973,-1.595,0.026
F12,2.237,-0.886,3.768,-0.024,0.081,-0.048,4.500,-1.288,4.381,0.211
C13,0.767,-1.458,2.298,0.091,0.070,0.117,-4.927,-6.094,-6.335,0.808
C14,-0.260,-1.242,1.182,0.006,-0.132,-0.066,5.768,11.071,7.239,0.952
H15,0.305,-1.382,-3.380,0.067,-0.006,0.042,-1.898,1.708,-0.062,0.070
H16,-1.341,-0.432,-3.642,-0.124,-0.041,-0.004,1.121,0.417,0.024,0.078
H17,0.483,-0.382,-1.192,0.119,0.120,-0.046,-3.164,-0.640,-2.524,0.169
H18,-2.063,1.455,0.419,0.028,0.049,0.065,1.601,-2.002,-2.024,0.092
H19,-0.001,2.251,1.613,-0.061,0.008,0.024,0.685,-0.444,0.438,0.017
H20,1.728,1.561,3.232,0.019,0.062,-0.076,0.843,1.031,0.969,-0.003
H21,0.926,-2.614,2.348,0.064,-0.039,-0.017,0.336,2.458,0.778,0.044
H22,-0.829,-1.767,0.645,0.013,0.070,-0.048,-3.873,-5.049,-3.805,0.111

Sum of the work: 5.973 eV. Energy above the relaxed shape: 6.004 eV

C=CCOC(=O)Cc1ccc(C)cc1:

atom,x (Å),y (Å),z (Å),dx (Å),dy (Å),dz (Å),Fx (eV/Å),Fy (eV/Å),Fz (eV/Å),work (eV)
C1,1.849,-1.124,-1.011,-0.050,0.066,0.125,4.141,-3.417,-9.426,0.805
C2,1.602,-1.589,-2.326,-0.048,0.143,-0.002,2.735,0.225,2.962,0.053
C3,0.236,-1.882,-2.876,-0.058,0.042,0.048,2.776,-1.436,-1.864,0.155
O4,-0.767,-1.525,-2.019,-0.018,-0.072,0.046,-1.347,1.514,1.017,0.019
C5,-1.093,-0.200,-2.090,-0.001,-0.041,0.124,6.596,0.300,-10.520,0.662
O6,-0.605,0.534,-3.089,0.041,-0.035,-0.027,-2.240,-3.112,5.067,0.060
C7,-1.972,0.207,-1.189,0.097,-0.048,-0.047,-7.218,5.504,3.999,0.576
C8,-1.394,0.626,0.070,-0.085,0.082,-0.061,4.273,-3.683,4.682,0.475
C9,-0.494,1.643,0.217,0.071,-0.075,-0.035,-2.071,2.380,-0.912,0.147
C10,0.067,2.114,1.387,-0.121,0.153,-0.004,-0.036,-5.371,2.074,0.413
C11,0.172,1.133,2.390,-0.049,0.091,-0.052,-0.657,-1.219,2.087,0.094
C12,0.998,1.299,3.710,-0.021,-0.025,0.026,1.586,4.634,-3.736,0.123
C13,-0.561,-0.135,2.288,-0.041,-0.006,-0.026,2.880,1.672,0.806,0.075
C14,-1.142,-0.456,1.143,0.134,-0.078,-0.029,-5.125,1.252,-3.942,0.335
H15,1.152,-0.913,-0.443,0.046,-0.077,0.049,-6.673,2.110,5.426,0.102
H16,2.824,-1.066,-0.679,-0.090,0.021,0.104,1.817,0.216,0.548,0.051
H17,2.544,-1.942,-2.932,0.075,0.136,0.014,-2.151,0.829,0.956,0.018
H18,0.202,-1.362,-3.852,-0.026,0.051,0.032,-0.563,-0.456,0.460,-0.003
H19,0.243,-3.002,-3.020,0.156,-0.020,0.052,-0.586,1.140,0.070,0.055
H20,-2.706,-0.522,-0.899,0.080,0.024,0.077,-0.436,-0.519,-0.462,0.041
H21,-2.560,1.252,-1.440,0.028,0.109,0.055,1.259,-2.837,-0.462,0.150
H22,-0.538,2.363,-0.542,0.028,-0.072,0.018,0.327,0.924,-1.525,0.042
H23,0.753,2.842,1.522,-0.011,-0.032,0.057,1.560,2.911,-0.346,0.065
H24,2.071,1.874,3.385,0.102,0.078,-0.057,-2.798,-1.696,1.129,0.241
H25,1.182,0.446,4.221,-0.040,0.038,-0.015,0.786,-2.955,1.032,0.080
H26,0.520,1.946,4.432,0.044,-0.052,0.083,-0.264,0.493,-0.060,0.021
H27,-0.373,-0.926,2.991,0.133,-0.067,-0.122,-0.121,0.082,0.614,0.048
H28,-1.885,-1.307,1.024,-0.051,-0.007,-0.062,1.549,0.516,0.324,0.051

Sum of the work: 4.954 eV. Energy above the relaxed shape: 5.015 eV

CN(C)N(Oc1ccccc1)C(=O)O:

atom,x (Å),y (Å),z (Å),dx (Å),dy (Å),dz (Å),Fx (eV/Å),Fy (eV/Å),Fz (eV/Å),work (eV)
C1,0.087,2.156,1.891,0.164,-0.081,-0.078,-4.716,1.784,3.422,0.592
N2,1.031,1.418,1.095,0.091,-0.165,-0.045,-2.347,7.202,0.341,0.709
C3,0.935,2.170,-0.134,-0.085,0.003,0.059,1.567,-4.949,-4.555,0.208
N4,0.679,0.202,1.034,-0.069,0.000,0.000,3.305,-8.450,1.314,0.114
O5,-0.546,-0.187,0.684,0.043,-0.066,-0.028,-3.775,1.103,0.831,0.129
C6,-0.728,-0.954,-0.416,-0.025,-0.085,0.029,3.181,-0.551,-1.445,0.037
C7,0.356,-1.702,-0.945,0.025,-0.084,0.040,-4.001,-0.521,-1.613,0.060
C8,-0.026,-2.508,-2.134,-0.113,-0.151,0.005,2.547,1.591,0.733,0.262
C9,-1.172,-2.420,-2.914,-0.004,-0.064,-0.179,0.734,7.526,14.622,1.551
C10,-2.217,-1.594,-2.164,-0.023,0.012,0.005,0.096,-3.169,-6.387,0.036
C11,-1.947,-0.846,-1.102,0.019,0.010,-0.078,-3.295,2.143,3.288,0.149
C12,1.195,-0.610,2.175,0.005,-0.064,0.013,2.067,4.489,-0.377,0.141
O13,0.919,-1.702,2.505,0.174,-0.088,0.055,0.135,0.407,-0.067,0.008
O14,2.244,0.344,2.819,0.023,0.305,0.043,-0.004,-19.672,8.842,2.810
H15,0.267,3.214,2.091,0.040,-0.056,-0.028,1.097,-0.050,-0.601,-0.032
H16,-0.955,2.289,1.249,0.107,0.076,-0.251,2.092,-0.900,1.985,0.171
H17,-0.112,1.846,3.077,0.017,0.107,0.143,0.429,-0.203,-3.366,0.248
H18,1.781,1.667,-0.702,-0.038,-0.013,0.043,-0.963,1.058,-0.213,-0.007
H19,1.138,3.137,-0.026,-0.107,-0.089,0.063,1.183,3.748,1.042,0.197
H20,0.028,2.183,-0.855,-0.052,0.127,-0.116,0.717,-0.873,1.810,0.179
H21,1.364,-1.693,-0.559,0.064,-0.059,-0.048,-0.247,-0.177,0.106,0.005
H22,0.899,-2.977,-2.437,0.012,-0.031,0.127,-0.316,-0.716,-0.769,0.040
H23,-1.264,-2.859,-3.684,0.083,0.080,-0.057,-1.722,-5.729,-10.113,0.012
H24,-3.170,-1.622,-2.795,0.005,-0.024,-0.172,0.980,0.666,1.650,0.147
H25,-2.924,-0.202,-0.639,-0.174,0.064,-0.069,3.188,-1.698,-1.074,0.295
H26,2.151,1.010,2.429,-0.169,0.097,0.068,-1.934,15.939,-9.411,-0.616

Sum of the work: 7.447 eV. Energy above the relaxed shape: 7.316 eV